# Reaction enthalpies from bond strengths (computed, gas phase, 298.15 K, bond dissociation enthalpies in kJ/mol, machine-learned potential, ±2 kJ/mol)

O=Cc1cnc(CO)nc1 + BrBr -> O=CBr + OCc1ncc(Br)cn1: ΔH -20.9 kJ/mol
  broken: C-C in O=Cc1cnc(CO)nc1 414.2, Br-Br in BrBr 192.5
  formed: C-Br in O=CBr 283.1, C-Br in OCc1ncc(Br)cn1 344.5

O=Cc1cnc(Cc2ccccc2)nc1 + CCl -> C + O=Cc1cnc(Cc2ccc(Cl)cc2)nc1: ΔH -22.4 kJ/mol
  broken: H-C in O=Cc1cnc(Cc2ccccc2)nc1 472.3, C-Cl in CCl 349.7
  formed: H-C in C 438.0, C-Cl in O=Cc1cnc(Cc2ccc(Cl)cc2)nc1 406.4

O=Cc1cnc(Cl)nc1 + OO -> Oc1cnc(Cl)nc1 + O=CO: ΔH -300.3 kJ/mol
  broken: C-C in O=Cc1cnc(Cl)nc1 414.2, O-O in OO 209.5
  formed: C-O in Oc1cnc(Cl)nc1 467.2, C-O in O=CO 456.8

O=Cc1cnc([N+](=O)[O-])nc1 + OO -> O=C(O)c1cnc([N+](=O)[O-])nc1 + O: ΔH -368.5 kJ/mol
  broken: C-H in O=Cc1cnc([N+](=O)[O-])nc1 379.6, O-O in OO 209.5
  formed: C-O in O=C(O)c1cnc([N+](=O)[O-])nc1 461.2, H-O in O 496.4

O=Cc1cncnc1 + OO -> Oc1cncnc1 + O=CO: ΔH -302.4 kJ/mol
  broken: C-C in O=Cc1cncnc1 409.8, O-O in OO 209.5
  formed: C-O in Oc1cncnc1 464.9, C-O in O=CO 456.8